## Calculated heats of reaction (gas phase, 298.15 K, from a machine-learned potential, ±0.7 kcal/mol)

| reaction | type | heat of reaction (kcal/mol) | ΔG (kcal/mol) |
| --- | --- | --- | --- |
| O=CCC(=O)C=CCC1CC1 + methylamine (CN) ⇌ CN=C(C=CCC1CC1)CC=O + water (O) | imine formation with methylamine | -1.6 | -0.4 |
| O=CCC(=O)C=CCC1CC1 + methane (C) ⇌ C=CC(=O)CC=O + ethylcyclopropane (CCC1CC1) | exchange of groups with methane | 6.6 | 4.2 |
| O=CCC(=O)C=CCC1CC1 + 1,3-butadiene (C=CC=C) ⇌ O=CCC(=O)C1CC=CCC1CC1CC1 | Diels-Alder reaction with 1,3-butadiene | -36.4 | -21.4 |
| O=CCC(=O)C=CCC1CC1 + methanol (CO) ⇌ COC(O)CC(=O)C=CCC1CC1 | addition of methanol to the carbonyl group | -14.4 | -0.7 |
| O=CCC(=O)C=CCC1CC1 + hydrogen ([H][H]) ⇌ CCCCC=CC(=O)CC=O | opening of the three-membered ring with hydrogen | -35.7 | -27.8 |
| O=CCC(=O)C=CCC1CC1 + water (O) ⇌ O=CCC(O)(O)C=CCC1CC1 | hydration of the carbonyl group | -4.7 | 7.2 |
| O=CCC(=O)C=CCC1CC1 + hydrogen ([H][H]) ⇌ O=C(C=CCC1CC1)CCO | hydrogenation of the C=O bond | -20.4 | -11.3 |
| O=CCC(=O)C=CCC1CC1 + hydrogen chloride (Cl) ⇌ O=CCC(=O)CC(Cl)CC1CC1 | addition of hydrogen chloride to the C=C bond | -13.3 | -2.6 |
| NC(=O)c1cccc(CC[N+](=O)[O-])c1 + methane (C) ⇌ Cc1cccc(CC[N+](=O)[O-])c1 + formamide (NC=O) | exchange of groups with methane | 8.7 | 5.3 |
| NC(=O)c1cccc(CC[N+](=O)[O-])c1 + chlorine (ClCl) ⇌ NC(=O)c1cccc(CC[N+](=O)[O-])c1Cl + hydrogen chloride (Cl) | chlorination of the aromatic ring | -25.8 | -25.0 |
| NC(=O)c1cccc(CC[N+](=O)[O-])c1 + chlorine (ClCl) ⇌ NC(=O)c1cccc(C(Cl)C[N+](=O)[O-])c1 + hydrogen chloride (Cl) | chlorination of a saturated carbon | -26.3 | -25.6 |
| NC(=O)c1cccc(CC[N+](=O)[O-])c1 + methane (C) ⇌ CC[N+](=O)[O-] + Cc1cccc(C(N)=O)c1 | exchange of groups with methane | 3.4 | -0.2 |
| NC(=O)c1cccc(CC[N+](=O)[O-])c1 + chlorine (ClCl) ⇌ NC(=O)c1cccc(CC(Cl)[N+](=O)[O-])c1 + hydrogen chloride (Cl) | chlorination of a saturated carbon | -24.8 | -24.1 |
| NC(=O)c1cccc(CC[N+](=O)[O-])c1 + water (O) ⇌ ammonia (N) + O=C(O)c1cccc(CC[N+](=O)[O-])c1 | hydrolysis of the C(=O)-N bond | 0.5 | 0.6 |
| NC(=O)c1cccc(CC[N+](=O)[O-])c1 + 3 hydrogen ([H][H]) ⇌ NCCc1cccc(C(N)=O)c1 + 2 water (O) | reduction of the nitro group with hydrogen | -102.8 | -99.7 |
| NC(=O)c1cccc(CC[N+](=O)[O-])c1 + nitric acid (O[N+](=O)[O-]) ⇌ NC(=O)c1cccc(CC[N+](=O)[O-])c1[N+](=O)[O-] + water (O) | nitration of the aromatic ring with nitric acid | -23.6 | -21.9 |
| CO[SiH2]c1ccc(C#N)cc1 + chlorine (ClCl) ⇌ N#Cc1ccc([SiH2]OCCl)cc1 + hydrogen chloride (Cl) | chlorination of a saturated carbon | -31.6 | -30.3 |
| CO[SiH2]c1ccc(C#N)cc1 + nitric acid (O[N+](=O)[O-]) ⇌ CO[SiH2]c1ccc(C#N)cc1[N+](=O)[O-] + water (O) | nitration of the aromatic ring with nitric acid | -32.0 | -29.9 |
| CO[SiH2]c1ccc(C#N)cc1 + chlorine (ClCl) ⇌ CO[SiH2]c1ccc(C#N)cc1Cl + hydrogen chloride (Cl) | chlorination of the aromatic ring | -29.7 | -29.2 |
| CO[SiH2]c1ccc(C#N)cc1 + chlorine (ClCl) ⇌ CO[SiH2]c1ccc(C#N)c(Cl)c1 + hydrogen chloride (Cl) | chlorination of the aromatic ring | -27.3 | -26.8 |
| CO[SiH2]c1ccc(C#N)cc1 + water (O) ⇌ CO[SiH2]c1ccc(C(N)=O)cc1 | addition of water to the C≡N bond | -17.6 | -6.3 |
| CO[SiH2]c1ccc(C#N)cc1 + methane (C) ⇌ hydrogen cyanide (C#N) + CO[SiH2]c1ccc(C)cc1 | exchange of groups with methane | 8.3 | 7.1 |
| CO[SiH2]c1ccc(C#N)cc1 + nitric acid (O[N+](=O)[O-]) ⇌ CO[SiH2]c1ccc(C#N)c([N+](=O)[O-])c1 + water (O) | nitration of the aromatic ring with nitric acid | -23.4 | -22.2 |